Conformers (calculated, gas phase, atoms numbered as in the SMILES, hydrogens last, from a machine-learned potential, ±0.004 eV):

NN/C(=N\O)[C@H]1OCCCC[C@@H]1NC(=O)c1ccc(C(N)=O)cc1

| conformer | shape | relative energy (eV) |
| --- | --- | --- |
| 1 | H25-N1-N2-C3 -85°; N1-N2-C3-N4 -168°; C3-N4-O5-H28 175°; N2-C3-C6-O7 -57°; C11-C12-N13-C14 133°; hydrogen bond N1-H···O15 2.06 Å; hydrogen bond N1-H···O7 2.15 Å | 0.000 |
| 2 | H25-N1-N2-C3 -95°; N1-N2-C3-N4 160°; C3-N4-O5-H28 -179°; N2-C3-C6-O7 -47°; C11-C12-N13-C14 146°; hydrogen bond N1-H···O15 2.14 Å | 0.005 |
| 3 | H25-N1-N2-C3 35°; N1-N2-C3-N4 35°; C3-N4-O5-H28 178°; N2-C3-C6-O7 48°; C11-C12-N13-C14 78° | 0.166 |
| 4 | H25-N1-N2-C3 80°; N1-N2-C3-N4 -39°; C3-N4-O5-H28 -178°; N2-C3-C6-O7 38°; C11-C12-N13-C14 83° | 0.202 |
| 5 | H25-N1-N2-C3 -163°; N1-N2-C3-N4 -151°; C3-N4-O5-H28 174°; N2-C3-C6-O7 44°; C11-C12-N13-C14 127°; hydrogen bond N1-H···O7 2.11 Å | 0.232 |

CSc1csc(C(N)=O)n1

| conformer | shape | relative energy (eV) |
| --- | --- | --- |
| 1 | C1-S2-C3-C4 140°; S5-C6-C7-N8 179°; C6-C7-N8-H15 -2° | 0.000 |
| 2 | C1-S2-C3-C4 179°; S5-C6-C7-N8 -179°; C6-C7-N8-H15 -2° | 0.005 |
| 3 | C1-S2-C3-C4 174°; S5-C6-C7-N8 25°; C6-C7-N8-H15 174° | 0.293 |

C[S@](=O)C(=O)C(=O)[SiH3]

| conformer | shape | relative energy (eV) |
| --- | --- | --- |
| 1 | C1-S2-C4-O5 114°; S2-C4-C6-O7 3° | 0.000 |
| 2 | C1-S2-C4-O5 -58°; S2-C4-C6-O7 -136° | 0.039 |
| 3 | C1-S2-C4-O5 -57°; S2-C4-C6-O7 123° | 0.052 |
| 4 | C1-S2-C4-O5 -17°; S2-C4-C6-O7 35° | 0.056 |